**Bonds broken and formed, calculated (gas phase, 298.15 K, bond dissociation enthalpies in kcal/mol, ±0.5 kcal/mol)**

C1CCC(C2CC2)CC1 (cyclopropylcyclohexane) + [H][H] (hydrogen) → C1CCCCC1 (cyclohexane) + C1CC1 (cyclopropane): ΔH -5.3 kcal/mol
  broken: C-C in C1CCC(C2CC2)CC1 (cyclopropylcyclohexane) 98.3, H-H in [H][H] (hydrogen) 104.1
  formed: C-H in C1CCCCC1 (cyclohexane) 99.0, C-H in C1CC1 (cyclopropane) 108.7